Calculated electron affinities of radicals (isolated molecules, 298.15 K, from a machine-learned potential, ±2 kJ/mol)

| radical | anion | electron affinity (kJ/mol) |
| --- | --- | --- |
| COS(=O)(=O)OCC[O] | COS(=O)(=O)OCC[O-] | 271 |